Calculated bond dissociation enthalpies (gas phase, 298.15 K, machine-learned potential, ±2 kJ/mol)

CC(=O)NC1CCN(C(C)(C)C)C(=O)C1:

bond: radicals formed; bond dissociation enthalpy (kJ/mol)
C-C: [CH3] + CC(C)(C)N1CCC(N[C]=O)CC1=O; 370.2
C-N: C[C]=O + CC(C)(C)N1CCC([NH])CC1=O; 406.5
C-N: CC([NH])=O + CC(C)(C)N1CC[CH]CC1=O; 399.6
C-N: CC(=O)NC1CC[N]C(=O)C1 + C[C](C)C; 358.9
C-C: C[C](C)N1CCC(NC(C)=O)CC1=O + [CH3]; 344.5
C-H: [CH2]C(=O)NC1CCN(C(C)(C)C)C(=O)C1 + [H]; 413.1
N-H: CC(=O)[N]C1CCN(C(C)(C)C)C(=O)C1 + [H]; 451.5
C-H: CC(=O)N[C]1CCN(C(C)(C)C)C(=O)C1 + [H]; 398.7
C-H: CC(=O)NC1[CH]CN(C(C)(C)C)C(=O)C1 + [H]; 419.5
C-H: CC(=O)NC1C[CH]N(C(C)(C)C)C(=O)C1 + [H]; 378.3
C-H: [CH2]C(C)(C)N1CCC(NC(C)=O)CC1=O + [H]; 424.4
C-H: CC(=O)NC1[CH]C(=O)N(C(C)(C)C)CC1 + [H]; 395.0

CC(=O)NC1CCN(C(C)=O)C(=O)C1:

C-C: [CH3] + CC(=O)N1CCC(N[C]=O)CC1=O; 372.1
C-N: C[C]=O + CC(=O)N1CCC([NH])CC1=O; 404.8
C-N: CC([NH])=O + CC(=O)N1CC[CH]CC1=O; 392.8
C-N: CC(=O)NC1CC[N]C(=O)C1 + C[C]=O; 394.9
C-C: CC(=O)NC1CCN([C]=O)C(=O)C1 + [CH3]; 370.4
C-H: [CH2]C(=O)NC1CCN(C(C)=O)C(=O)C1 + [H]; 412.4
N-H: CC(=O)[N]C1CCN(C(C)=O)C(=O)C1 + [H]; 449.8
C-H: CC(=O)N[C]1CCN(C(C)=O)C(=O)C1 + [H]; 398.1
C-H: CC(=O)NC1[CH]CN(C(C)=O)C(=O)C1 + [H]; 413.9
C-H: CC(=O)NC1C[CH]N(C(C)=O)C(=O)C1 + [H]; 394.0
C-H: [CH2]C(=O)N1CCC(NC(C)=O)CC1=O + [H]; 408.6
C-H: CC(=O)NC1[CH]C(=O)N(C(C)=O)CC1 + [H]; 389.2

CC(=O)NC1CCN(C(C)C)C(=O)C1:

C-C: [CH3] + CC(C)N1CCC(N[C]=O)CC1=O; 370.2
C-N: C[C]=O + CC(C)N1CCC([NH])CC1=O; 406.2
C-N: CC([NH])=O + CC(C)N1CC[CH]CC1=O; 399.1
C-N: CC(=O)NC1CC[N]C(=O)C1 + C[CH]C; 381.1
C-C: C[CH]N1CCC(NC(C)=O)CC1=O + [CH3]; 349.8
C-H: [CH2]C(=O)NC1CCN(C(C)C)C(=O)C1 + [H]; 412.6
N-H: CC(=O)[N]C1CCN(C(C)C)C(=O)C1 + [H]; 450.2
C-H: CC(=O)N[C]1CCN(C(C)C)C(=O)C1 + [H]; 396.5
C-H: CC(=O)NC1[CH]CN(C(C)C)C(=O)C1 + [H]; 419.6
C-H: CC(=O)NC1C[CH]N(C(C)C)C(=O)C1 + [H]; 377.6
C-H: C[C](C)N1CCC(NC(C)=O)CC1=O + [H]; 402.4
C-H: [CH2]C(C)N1CCC(NC(C)=O)CC1=O + [H]; 425.4
C-H: CC(=O)NC1[CH]C(=O)N(C(C)C)CC1 + [H]; 394.7

CC(=O)NC1CCN(C=O)C(=O)C1:

C-C: [CH3] + O=[C]NC1CCN(C=O)C(=O)C1; 372.9
C-N: C[C]=O + [NH]C1CCN(C=O)C(=O)C1; 404.9
C-N: CC([NH])=O + O=CN1CC[CH]CC1=O; 394.8
C-N: CC(=O)NC1CC[N]C(=O)C1 + [CH]=O; 410.7
C-H: [CH2]C(=O)NC1CCN(C=O)C(=O)C1 + [H]; 412.1
N-H: CC(=O)[N]C1CCN(C=O)C(=O)C1 + [H]; 450.7
C-H: CC(=O)N[C]1CCN(C=O)C(=O)C1 + [H]; 397.5
C-H: CC(=O)NC1[CH]CN(C=O)C(=O)C1 + [H]; 417.2
C-H: CC(=O)NC1C[CH]N(C=O)C(=O)C1 + [H]; 392.2
C-H: CC(=O)NC1CCN([C]=O)C(=O)C1 + [H]; 406.1
C-H: CC(=O)NC1[CH]C(=O)N(C=O)CC1 + [H]; 389.4

CC(=O)NC1CCN(CN)C(=O)C1:

C-C: [CH3] + NCN1CCC(N[C]=O)CC1=O; 371.4
C-N: C[C]=O + [NH]C1CCN(CN)C(=O)C1; 405.5
C-N: CC([NH])=O + NCN1CC[CH]CC1=O; 402.2
C-N: CC(=O)NC1CC[N]C(=O)C1 + [CH2]N; 371.5
C-N: [CH2]N1CCC(NC(C)=O)CC1=O + [NH2]; 344.7
C-H: [CH2]C(=O)NC1CCN(CN)C(=O)C1 + [H]; 411.9
N-H: CC(=O)[N]C1CCN(CN)C(=O)C1 + [H]; 450.8
C-H: CC(=O)N[C]1CCN(CN)C(=O)C1 + [H]; 397.1
C-H: CC(=O)NC1[CH]CN(CN)C(=O)C1 + [H]; 423.7
C-H: CC(=O)NC1C[CH]N(CN)C(=O)C1 + [H]; 380.1
C-H: CC(=O)NC1CCN([CH]N)C(=O)C1 + [H]; 382.8
N-H: CC(=O)NC1CCN(C[NH])C(=O)C1 + [H]; 425.0
C-H: CC(=O)NC1[CH]C(=O)N(CN)CC1 + [H]; 395.5

CC(=O)NC1CCN(CO)C(=O)C1:

C-C: [CH3] + O=[C]NC1CCN(CO)C(=O)C1; 371.9
C-N: C[C]=O + [NH]C1CCN(CO)C(=O)C1; 408.3
C-N: CC([NH])=O + O=C1C[CH]CCN1CO; 402.8
C-N: CC(=O)NC1CC[N]C(=O)C1 + [CH2]O; 397.7
C-O: [CH2]N1CCC(NC(C)=O)CC1=O + [OH]; 388.9
C-H: [CH2]C(=O)NC1CCN(CO)C(=O)C1 + [H]; 413.7
N-H: CC(=O)[N]C1CCN(CO)C(=O)C1 + [H]; 452.0
C-H: CC(=O)N[C]1CCN(CO)C(=O)C1 + [H]; 398.8
C-H: CC(=O)NC1[CH]CN(CO)C(=O)C1 + [H]; 423.4
C-H: CC(=O)NC1C[CH]N(CO)C(=O)C1 + [H]; 382.4
C-H: CC(=O)NC1CCN([CH]O)C(=O)C1 + [H]; 387.3
O-H: CC(=O)NC1CCN(C[O])C(=O)C1 + [H]; 449.4
C-H: CC(=O)NC1[CH]C(=O)N(CO)CC1 + [H]; 396.8